**Computed torsional profiles (gas phase, the rest relaxed at each angle, atoms numbered as in the SMILES, hydrogens last, machine-learned potential, ±0.1 kcal/mol)**

**CC#C/C=C/OC**

C4-C5-O6-C7 angle (degrees): torsional energy (kcal/mol)
- -150: 2.3
- -120: 3.8
- -90: 5.7
- -60: 5.4
- -30: 2.0
- 0: 0.0
- 30: 2.0
- 60: 5.4
- 90: 5.7
- 120: 3.8
- 150: 2.3
- 180: 2.0

**Cc1cccc(OC(F)(F)F)c1**

C5-C6-O7-C8 angle (degrees): torsional energy (kcal/mol)
- -150: 0.6
- -120: 0.4
- -90: 0.0
- -60: 0.5
- -30: 0.5
- 0: 0.4
- 30: 0.5
- 60: 0.5
- 90: 0.0
- 120: 0.4
- 150: 0.6
- 180: 0.4

**c1csc(-c2cccs2)c1**

S3-C4-C5-C6 angle (degrees): torsional energy (kcal/mol)
- -150: 0.5
- -120: 1.2
- -90: 2.1
- -60: 1.0
- -30: 0.0
- 0: 0.1
- 30: 0.0
- 60: 1.0
- 90: 2.1
- 120: 1.2
- 150: 0.5
- 180: 0.9

**C[Si](C)(C)C1C=CCC=C1**

C1-Si2-C5-C6 angle (degrees): torsional energy (kcal/mol)
- -150: 1.3
- -120: 3.2
- -90: 1.3
- -60: 0.0
- -30: 1.3
- 0: 3.2
- 30: 1.3
- 60: 0.0
- 90: 1.3
- 120: 3.2
- 150: 1.3
- 180: 0.0